Computed bonds broken and formed (gas phase, 298.15 K, bond dissociation enthalpies in kcal/mol, ±0.5 kcal/mol)

C=CCN=CCC(C)C + hydrogen fluoride (F) → CC(C)CF + C=CCN=C: ΔH 16.7 kcal/mol
  broken: C-C in C=CCN=CCC(C)C 90.7, F-H in hydrogen fluoride (F) 136.3
  formed: C-F in CC(C)CF 113.2, C-H in C=CCN=C 97.1

c1ncc2c(n1)CCN2 + chloromethane (CCl) → methane (C) + Clc1ncc2c(n1)CCN2: ΔH -5.5 kcal/mol
  broken: H-C in c1ncc2c(n1)CCN2 109.6, C-Cl in chloromethane (CCl) 83.6
  formed: H-C in methane (C) 104.7, C-Cl in Clc1ncc2c(n1)CCN2 94.0

CN(C)CNC(=O)NCCN + methane (C) → methylamine (CN) + CCNC(=O)NCN(C)C: ΔH 5.5 kcal/mol
  broken: N-C in CN(C)CNC(=O)NCCN 87.3, C-H in methane (C) 104.7
  formed: N-C in methylamine (CN) 84.2, C-H in CCNC(=O)NCN(C)C 102.3

O=[N+]([O-])c1ncc(S)cn1 + ammonia (N) → N[N+](=O)[O-] + Sc1cncnc1: ΔH 10.1 kcal/mol
  broken: N-C in O=[N+]([O-])c1ncc(S)cn1 64.1, N-H in ammonia (N) 107.2
  formed: N-N in N[N+](=O)[O-] 51.5, C-H in Sc1cncnc1 109.7